## Computed bond strengths (isolated molecules, 298.15 K, from a machine-learned potential, ±1.8 kJ/mol)

### NC1CCN1

{"bond": "C-N", "radicals_formed": "amino radical, [NH2] + [CH]1CCN1", "bond_dissociation_enthalpy_kj_per_mol": 372.4}
{"bond": "C-H", "radicals_formed": "N[C]1CCN1 + hydrogen atom, [H]", "bond_dissociation_enthalpy_kj_per_mol": 394.0}
{"bond": "C-H", "radicals_formed": "NC1C[CH]N1 + hydrogen atom, [H]", "bond_dissociation_enthalpy_kj_per_mol": 395.6}
{"bond": "N-H", "radicals_formed": "NC1CC[N]1 + hydrogen atom, [H]", "bond_dissociation_enthalpy_kj_per_mol": 399.8}
{"bond": "N-H", "radicals_formed": "[NH]C1CCN1 + hydrogen atom, [H]", "bond_dissociation_enthalpy_kj_per_mol": 425.3}
{"bond": "C-H", "radicals_formed": "NC1[CH]CN1 + hydrogen atom, [H]", "bond_dissociation_enthalpy_kj_per_mol": 427.9}

### O=C(O)C1CCN1

{"bond": "C-H", "radicals_formed": "O=C(O)[C]1CCN1 + hydrogen atom, [H]", "bond_dissociation_enthalpy_kj_per_mol": 349.7}
{"bond": "C-C", "radicals_formed": "O=[C]O + [CH]1CCN1", "bond_dissociation_enthalpy_kj_per_mol": 376.9}
{"bond": "C-H", "radicals_formed": "O=C(O)C1C[CH]N1 + hydrogen atom, [H]", "bond_dissociation_enthalpy_kj_per_mol": 401.9}
{"bond": "N-H", "radicals_formed": "O=C(O)C1CC[N]1 + hydrogen atom, [H]", "bond_dissociation_enthalpy_kj_per_mol": 405.8}
{"bond": "C-H", "radicals_formed": "O=C(O)C1[CH]CN1 + hydrogen atom, [H]", "bond_dissociation_enthalpy_kj_per_mol": 424.5}
{"bond": "C-O", "radicals_formed": "O=[C]C1CCN1 + hydroxyl radical, [OH]", "bond_dissociation_enthalpy_kj_per_mol": 457.6}
{"bond": "O-H", "radicals_formed": "[O]C(=O)C1CCN1 + hydrogen atom, [H]", "bond_dissociation_enthalpy_kj_per_mol": 461.0}